# Calculated geometry (isolated molecules, Å, at the energy minimum)

40
C11H21N4O2PS
H -2.9891 2.1597 3.4636
H -3.3628 0.7989 -0.1540
N 1.8288 1.0978 0.8931
C 1.4387 -1.4890 0.5421
O 4.9951 -1.1377 1.8308
C -3.0347 1.4386 2.6487
C 3.4189 -0.7143 0.1913
H -2.4574 4.2220 1.3925
H 1.0400 1.3339 1.4830
H -2.1773 -0.3394 0.4996
H 2.3692 -2.4007 -2.0962
H -1.8762 -2.3602 -2.3249
H -0.6406 -2.6599 -0.2429
H 0.8436 -2.0475 1.2691
H -3.6306 3.2477 0.4802
C -2.3015 0.6723 0.0805
N 0.6919 -1.1320 -0.6356
H 3.1924 -2.6677 1.0478
N 4.7814 -0.5749 0.7651
C -1.2248 -1.5514 -2.0294
H 3.4315 -0.2328 -0.7809
H -4.0480 1.4284 2.2439
P -1.7961 1.8883 1.3724
N -1.5265 0.8660 -1.1389
O 5.5932 0.0926 0.1453
C 2.8156 -2.1219 0.1841
H -2.8040 0.4558 3.0584
H 2.5103 -0.4347 2.1195
C -0.7942 -0.5575 -3.0854
S 3.0055 -3.1995 -1.2305
C -0.3424 -1.8346 -0.8973
H 1.5367 1.2436 -0.0646
H 0.1995 -0.1523 -2.9546
H -2.8517 -0.0900 -2.4590
H -1.0907 -0.7551 -4.1039
H -0.5374 0.8155 -0.9159
H -2.0632 3.6677 -0.2385
C 2.2510 -0.2576 1.0764
C -2.5699 3.4000 0.6869
C -1.8244 -0.1180 -2.1220

Structure: CP(C)CN[C@H]1C[C@H]1/C=N/[C@@H]1[C@H](N)[C@@H]([N+](=O)[O-])[C@@H]1S

40
C11H21N4O2PS
C 2.3622 -0.0202 0.5319
H -4.5195 0.3635 1.6377
H -3.1470 -2.0661 -1.2809
H 4.3040 0.6082 1.5408
H 1.0002 -0.3805 -2.8758
N 1.0393 1.5742 -0.8576
N 1.1200 -0.3524 1.1730
C -0.7314 -1.3052 -1.8691
H -0.3057 -2.2895 -2.0573
H 1.2837 -0.8916 2.0139
C -4.0286 -0.0323 0.7492
N -1.4247 -1.1031 -0.6343
C -1.2040 -0.5390 -3.0620
H 0.6395 0.5003 1.4381
C -2.2542 -1.4941 2.3417
H -0.8445 1.6745 -1.5395
C 0.0809 1.1038 -1.5552
H -4.7432 0.0050 -0.0726
C 3.4630 1.6822 -0.2547
C 3.3776 1.0065 1.1434
H -2.0579 0.1045 -2.9008
P -3.5458 -1.7746 1.0626
H -1.1307 -0.9942 -4.0374
C 2.2674 0.8323 -0.7741
S 3.4222 3.4604 -0.4329
H -1.5714 -0.6870 2.0737
H 4.3913 1.3593 -0.7224
O 1.7124 2.3355 2.0579
H 2.5000 0.2764 -1.6827
H -2.7411 -1.2361 3.2813
C 0.0755 -0.1300 -2.3768
O 3.5339 2.0491 3.1988
H -0.7448 -1.1127 0.1194
N 2.8308 1.8641 2.2169
H 2.9127 -0.9388 0.3335
C -2.4792 -2.0804 -0.4153
H -2.1008 -3.1103 -0.3339
H 2.1099 3.5658 -0.1820
H -3.1650 0.5841 0.5026
H -1.6871 -2.4117 2.5008

Structure: CP(C)CN[C@H]1C[C@H]1/C=N\[C@@H]1[C@H](N)[C@H]([N+](=O)[O-])[C@@H]1S

26
C7H15ClNPS
H -2.8496 -0.1397 0.2725
H -3.3414 -2.7080 0.2395
H 1.7082 -0.3018 0.2012
H 1.1387 1.2703 0.7866
H 1.1445 3.4335 -0.4861
S -0.0123 -2.0527 1.5403
H -0.4606 -0.4739 -0.9273
C -1.4084 -3.1083 1.1161
C 0.8523 2.9632 -1.4265
N -0.3521 0.1474 -0.1334
H 3.3772 2.2007 -0.1680
H 3.9017 0.7514 -1.0515
H 1.1587 3.6010 -2.2546
C 1.0445 0.5447 -0.0269
C -0.8767 -0.4714 1.0538
H -1.0500 -3.9997 0.6141
H -0.7364 0.2201 1.8823
H -1.9556 -2.2388 -0.7509
Cl -2.2761 -3.7151 2.5796
H -0.2315 2.8640 -1.4532
P 1.6021 1.3003 -1.6150
H -2.8172 -0.9173 1.8639
H 3.7939 2.2974 -1.8883
C -2.3477 -2.2667 0.2683
C -2.3361 -0.8764 0.8873
C 3.3302 1.6757 -1.1235

Structure: CP(C)CN[C@H]1CC[C@H](Cl)S1

39
C11H24N3P
H 2.6130 0.2237 -0.3429
C -1.8156 -1.3219 3.6423
H 1.5028 0.6832 -5.7542
C -1.9341 -0.6339 2.2869
H -0.3826 -1.7890 1.3645
H -2.7368 -1.2022 4.2152
H 0.2627 1.5169 -1.6149
H 1.8848 0.4725 -4.0262
C -0.2949 2.4367 -4.1331
H -2.7355 -1.0799 1.6924
C -0.6333 -0.7531 4.4234
H 2.6309 0.1988 2.1992
H -0.1695 2.9391 -5.0913
C -0.6168 -0.7211 1.5358
C 1.2092 0.1852 -4.8307
H -1.6640 -2.3955 3.4970
H 0.5798 2.6456 -3.5164
N 0.6287 -0.7876 3.6899
H 0.6971 -1.2164 -0.7636
C -0.6164 0.0305 -2.6887
H -0.4984 -1.2878 5.3634
C 0.5216 -0.1524 -0.5350
H -1.6379 0.2415 -2.3421
H 1.5739 1.4640 0.3571
H 1.2774 -0.8900 -4.9934
C 1.7101 0.3845 0.2453
P -0.5237 0.6380 -4.4353
H 0.2937 0.9074 2.5541
C 0.5208 -0.1515 2.3835
H 0.9201 -1.7515 3.5656
H -0.8362 0.2918 4.6737
C 1.8286 -0.2599 1.6215
N -0.6853 0.0133 0.2786
H -1.1842 2.8497 -3.6567
H -2.1812 0.4226 2.4223
H -1.4906 -0.3074 -0.2472
N 0.4240 0.5347 -1.8045
H -0.5212 -1.0577 -2.7443
H 2.0789 -1.3210 1.5092

Structure: CP(C)CN[C@H]1CC[C@@H]2NCCC[C@H]2N1

39
C11H24N3P
H 0.7974 4.3587 1.2241
H -1.7225 -4.1396 -2.9887
H 3.8760 2.4071 2.0629
H 1.5607 1.5542 -1.0493
H 0.2805 2.5392 -1.7259
H -3.7410 -2.4670 -0.1528
C -3.5166 -3.2426 -0.8832
P -1.8390 -3.9018 -0.5427
H -2.1574 -5.6586 -2.1845
H 0.1833 2.0869 2.4983
C -0.8561 -2.3780 -0.8874
C 2.8087 2.6077 1.9498
N -0.2180 0.3502 1.4664
N -0.9946 -1.4467 0.2232
H 3.0697 4.4584 0.8513
C -0.0767 -0.3204 0.1798
C 0.5150 1.8435 -0.9207
H 2.4327 0.7409 0.9623
H -0.8159 -1.9374 1.0935
C 0.3251 2.5579 0.4125
H -1.4231 0.8740 -0.9638
H -3.5849 -2.8174 -1.8861
N 1.1509 3.7665 0.4825
C -1.5212 -4.7766 -2.1256
H 0.1875 -2.6836 -1.0640
C 2.0304 1.3050 1.8071
C 0.5475 1.5921 1.5922
H -0.4846 -5.1093 -2.1619
H 0.9670 -0.6633 0.0991
C -0.3644 0.5993 -0.9998
H -0.7172 2.8908 0.4514
H 2.1384 0.6737 2.6893
H -1.2219 -1.9137 -1.8063
C 2.5652 3.4991 0.7372
H 2.4821 3.1340 2.8522
H -4.2546 -4.0372 -0.7806
H -1.2068 0.5482 1.5834
H 2.9891 3.0258 -0.1513
H -0.1907 0.0799 -1.9437

Structure: CP(C)CN[C@H]1CC[C@@H]2NCCC[C@@H]2N1

27
C9H12ClF2N2P
C 0.5824 0.7207 -0.7977
H -1.4332 -3.7302 0.9841
H 1.4646 2.2279 -4.1969
C -0.0740 -1.2861 0.4378
H -2.8598 -1.6140 1.2749
H 0.7831 -1.9003 0.1420
H -2.8118 -1.4705 3.0451
C 1.2218 1.8420 -3.2208
P -0.5705 -1.7480 2.1555
C 1.0054 2.0677 -0.8401
C 1.0251 2.8775 0.4135
F 1.4516 4.1384 0.1753
H 0.0512 2.9328 0.9015
H 1.6583 3.6393 -2.1227
N 0.2414 0.1318 0.3929
H -0.8771 -1.4945 -0.2691
C 0.7653 0.5463 -3.0575
C -2.3163 -1.1851 2.1181
H 0.7319 0.4837 1.2000
F 1.8921 2.3319 1.3258
H -2.3428 -0.0990 2.0418
N 0.4584 -0.0182 -1.9022
C 1.3317 2.6118 -2.0662
C -0.8132 -3.5418 1.8617
H -1.2932 -3.9833 2.7338
Cl 0.5748 -0.4539 -4.4592
H 0.1527 -4.0268 1.7286

Structure: CP(C)CNc1nc(Cl)ccc1C(F)F